**Isomers (calculated, isolated molecules, 298.15 K)**

C15H22N4O3S (±0.3 kcal/mol):

| isomer | ΔH relative to the lowest isomer listed (kcal/mol) |
| --- | --- |
| CC(=O)[C@]12CCC[C@H](O[C@H](C)NC(=O)Nc3ncsn3)[C@@H]1CC2 | 14.1 |
| CC(=O)[C@]12CCC[C@@H](O[C@H](C)NC(=O)Nc3ncsn3)[C@H]1CC2 | 2.4 |
| CC(=O)[C@]12CCC[C@H](O[C@@H](C)NC(=O)Nc3ncsn3)[C@@H]1CC2 | 9.5 |
| CC(=O)[C@]12CCC[C@H](O[C@H](C)NC(=O)Nc3ncsn3)[C@H]1CC2 | 0.0 |

C15H31BrN2OS2Si (±0.3 kcal/mol):

| isomer | ΔH relative to the lowest isomer listed (kcal/mol) |
| --- | --- |
| C=C(CN)C[Si@](C)(CSCOCC)[C@H]1CC[C@H](N[C@@H](C)Br)S1 | 1.2 |
| C=C(CN)C[Si@](C)(CSCOCC)[C@@H]1CC[C@H](N[C@H](C)Br)S1 | 3.5 |
| C=C(CN)C[Si@](C)(CSCOCC)[C@H]1CC[C@@H](N[C@@H](C)Br)S1 | 1.5 |
| C=C(CN)C[Si@](C)(CSCOCC)[C@@H]1CC[C@H](N[C@@H](C)Br)S1 | 0.0 |

C6H6O3 (±0.19 kcal/mol):

| isomer | ΔH relative to the lowest isomer listed (kcal/mol) |
| --- | --- |
| C#C[C@H]1O[C@@H]1C(=O)OC | 0.0 |
| C#C[C@H]1O[C@H]1C(=O)OC | 1.3 |

C2H7BO2S (±0.3 kcal/mol):

| isomer | ΔH relative to the lowest isomer listed (kcal/mol) |
| --- | --- |
| BCS(C)(=O)=O | 99.1 |
| CSCB(O)O | 0.0 |

C18H27N3O2S (±1 kcal/mol):

| isomer | ΔH relative to the lowest isomer listed (kcal/mol) |
| --- | --- |
| NS(=O)(=O)[C@H]1CCC[C@@H]1CN[C@]12NCC[C@H]1CCc1ccccc12 | 0.0 |
| CC[C@H](C(C)(C)C)C(C)(C)c1ccc2ncnc(S(N)(=O)=O)c2c1 | 6.4 |

C17H21N3O3 (±0.3 kcal/mol):

| isomer | ΔH relative to the lowest isomer listed (kcal/mol) |
| --- | --- |
| NC(=O)c1c(CO)ccnc1C#C[C@H]1COCC[C@@H]2CCN[C@@H]21 | 0.0 |
| NC(=O)c1c(CO)ccnc1C#C[C@H]1COCC[C@H]2CCN[C@@H]21 | 0.9 |
| NC(=O)c1c(CO)ccnc1C#C[C@H]1COCC[C@@H]2CCN[C@H]21 | 0.0 |
| NC(=O)c1c(CO)ccnc1C#C[C@H]1COCC[C@H]2CCN[C@H]21 | 0.0 |

C7H10N2O3S (±0.2 kcal/mol):

| isomer | ΔH relative to the lowest isomer listed (kcal/mol) |
| --- | --- |
| CS(=O)(=O)[C@H]1N[C@@H](C=O)C[C@@H]1C#N | 1.2 |
| CS(=O)(=O)[C@H]1N[C@H](C=O)C[C@H]1C#N | 2.3 |
| CS(=O)(=O)[C@H]1N[C@@H](C=O)C[C@H]1C#N | 3.0 |
| CS(=O)(=O)[C@H]1N[C@H](C=O)C[C@@H]1C#N | 0.0 |

C14H13BrF2N4O2Si (±0.3 kcal/mol):

| isomer | ΔH relative to the lowest isomer listed (kcal/mol) |
| --- | --- |
| C[Si](C)(CO)c1occ(C(F)F)c1/N=C\c1ncnc(C#N)c1Br | 4.7 |
| C[Si](C)(CO)c1occ(C(F)F)c1/N=C/c1ncnc(C#N)c1Br | 0.0 |